Relaxed molecules, calculated positions (Å). Atoms in no particular order

{"atoms": ["O", "H", "H", "C", "C", "H", "H", "H", "H", "N", "H", "C", "C", "O", "H", "H", "H", "O", "C", "C", "N", "H", "C", "H", "O", "C", "C", "C", "C", "C"],
 "positions": [[-0.3, 0.312, 4.055], [3.037, 0.56, -4.482], [2.007, 1.607, -0.073], [-0.289, 0.742, 2.932], [1.489, 1.121, -0.891], [0.696, -0.481, 1.508], [-1.669, 0.969, 0.347], [-1.108, -4.176, 2.777], [1.664, -0.102, -5.143], [2.236, -0.026, -4.319], [-1.539, -0.094, -1.759], [0.187, -0.075, -3.023], [-1.313, -1.17, 1.69], [-2.466, -1.056, 1.363], [-0.327, -0.542, -3.854], [-2.111, -3.663, 1.39], [3.217, 1.156, -2.155], [-0.222, 3.407, 0.707], [-0.318, 2.321, 1.214], [-0.592, 0.986, 0.533], [-0.231, 2.074, 2.578], [-2.491, -3.072, 3.02], [-0.494, 0.177, -1.84], [-0.156, 2.812, 3.259], [-0.768, -2.285, 2.171], [-0.3, -0.052, 1.625], [1.531, 0.273, -3.153], [2.176, 0.874, -2.069], [-1.69, -3.37, 2.348], [0.145, 0.775, -0.756]]}

Bonds of each atom but hydrogen, with their lengths:
O1: C4 1.203
C4: O1 1.203, N21 1.379, C26 1.529
C5: H3 1.083, C28 1.386, C30 1.394
N10: H2 1.006, H9 1.006, C27 1.395
C12: H15 1.083, C23 1.388, C27 1.394
C13: O14 1.204, O25 1.331, C26 1.510
O14: C13 1.204
O18: C19 1.202
C19: O18 1.202, C20 1.524, N21 1.389
C20: H7 1.093, C19 1.524, C26 1.535, C30 1.500
N21: C4 1.379, C19 1.389, H24 1.007
C23: H11 1.083, C12 1.388, C30 1.393
O25: C13 1.331, C29 1.435
C26: C4 1.529, H6 1.091, C13 1.510, C20 1.535
C27: N10 1.395, C12 1.394, C28 1.397
C28: C5 1.386, H17 1.082, C27 1.397
C29: H8 1.083, H16 1.087, H22 1.087, O25 1.435
C30: C5 1.394, C20 1.500, C23 1.393

Double bonds: O1=C4, C13=O14, O18=C19
Aromatic bonds: C5:C28, C5:C30, C12:C23, C12:C27, C23:C30, C27:C28

SMILES: COC(=O)[C@@H]1C(=O)NC(=O)[C@H]1c1ccc(N)cc1

Atoms in the order of the SMILES: C29, O25, C13, O14, C26, C4, O1, N21, C19, O18, C20, C30, C5, C28, C27, N10, C12, C23


{"atoms": ["F", "H", "H", "N", "H", "H", "H", "C", "C", "H", "C", "C", "C", "H", "C", "H", "H", "H"],
 "positions": [[0.573, 0.518, -3.06], [-1.271, -1.46, 0.424], [-0.763, 0.601, -0.867], [-0.335, 2.057, 3.022], [-2.396, 0.662, 1.106], [2.076, 0.985, -1.819], [0.418, -1.548, -1.467], [-0.927, 1.239, 2.459], [1.565, 0.094, -2.182], [2.264, -0.515, -2.754], [-1.639, 0.188, 1.731], [-0.008, 0.158, -0.215], [-0.691, -0.653, 0.875], [1.75, -1.073, -0.424], [0.943, -0.686, -1.051], [0.545, 0.985, 0.237], [0.057, -1.118, 1.52], [-2.159, -0.433, 2.461]]}

Bonds of each atom but hydrogen, with their lengths:
F1: C9 1.391
N4: C8 1.156
C8: N4 1.156, C11 1.463
C9: F1 1.391, H6 1.089, H10 1.089, C15 1.508
C11: H5 1.090, C8 1.463, C13 1.529, H18 1.090
C12: H3 1.092, C13 1.521, C15 1.522, H16 1.093
C13: H2 1.091, C11 1.529, C12 1.521, H17 1.092
C15: H7 1.092, C9 1.508, C12 1.522, H14 1.093

Triple bond: N4#C8

SMILES: N#CCCCCCF

Atoms in the order of the SMILES: N4, C8, C11, C13, C12, C15, C9, F1